**Enthalpies of isomers of C12H13N, computed (gas phase, 298.15 K, ±0.01 eV)**

isomer: enthalpy above the lowest of these (eV)
C=C/C=C\C=C/c1ccc(N)cc1: 0.177
C=C/C=C/C=C\c1ccc(N)cc1: 0.109
C=C/C=C\C=C\c1ccc(N)cc1: 0.065
C=C/C=C/C=C/c1ccc(N)cc1: 0.000